Conformers of CN(C/C=N/O)c1ccc(NC(=O)c2ccccc2)cc1, calculated (gas phase, atoms numbered as in the SMILES, hydrogens last, machine-learned potential, ±0.1 kcal/mol):

conformer: shape | ΔE (kcal/mol)
1: C1-N2-C3-C4 73°; N2-C3-C4-N5 -116°; C4-N5-O6-H28 180°; C1-N2-C7-C8 13°; C9-C10-N11-C12 178° | 0.00
2: C1-N2-C3-C4 69°; N2-C3-C4-N5 -118°; C4-N5-O6-H28 -180°; C1-N2-C7-C8 -179°; C9-C10-N11-C12 170° | 0.03
3: C1-N2-C3-C4 -76°; N2-C3-C4-N5 118°; C4-N5-O6-H28 -180°; C1-N2-C7-C8 174°; C9-C10-N11-C12 14° | 0.06
4: C1-N2-C3-C4 -83°; N2-C3-C4-N5 -127°; C4-N5-O6-H28 -179°; C1-N2-C7-C8 -13°; C9-C10-N11-C12 -8° | 0.28
5: C1-N2-C3-C4 120°; N2-C3-C4-N5 128°; C4-N5-O6-H28 180°; C1-N2-C7-C8 -9°; C9-C10-N11-C12 10° | 0.51